# Reaction energies, computed (gas phase, 298.15 K, from a machine-learned potential, ±3 kJ/mol)

reaction	type	ΔH (kJ/mol)	ΔG (kJ/mol)
CC(C)C1CCCC(O)O1 -> CC(C)C1CCC=CO1 + O	loss of water	58	9
CC(C)C1CCCC(O)O1 -> CC(C)C1CCCC(=O)O1 + [H][H]	loss of hydrogen from the alcohol	33	-6
CCCc1cccc(C(=O)O)c1 + C -> CCC + Cc1cccc(C(=O)O)c1	exchange of groups with methane	13	4
CCCc1cccc(C(=O)O)c1 -> CCCc1ccccc1 + O=C=O	loss of carbon dioxide	-15	-61
C=CC1CC(O)C(=O)O1 + Br -> O=C1OC(CCBr)CC1O	addition of hydrogen bromide to the C=C bond	-77	-32
C=CC1CC(O)C(=O)O1 + O -> O=C1OC(CCO)CC1O	addition of water to the C=C bond	-44	2
COC(=O)c1cc(C#N)n[nH]1 + ClCl -> N#Cc1cc(C(=O)OCCl)[nH]n1 + Cl	chlorination of a saturated carbon	-113	-110
COC(=O)c1cc(C#N)n[nH]1 + C -> COC=O + Cc1cc(C#N)n[nH]1	exchange of groups with methane	32	21